# Calculated isomers (isolated molecules, 298.15 K)

## C7H13ClO (±0.4 kcal/mol)

isomer	ΔH relative to the lowest isomer listed (kcal/mol)
CC(=O)CCC[C@@H](C)Cl	0.0
CCCC[C@@H](Cl)C(C)=O	4.3
C=CC[C@@H](Cl)CCCO	21.6
C=C(C)CC[C@@H](Cl)OC	23.6
C=CC[C@@H](Cl)CCOC	30.3
C=CCC[C@@H](Cl)COC	31.0

## C19H17NO (±0.9 kcal/mol)

isomer	ΔH relative to the lowest isomer listed (kcal/mol)
Cc1ccccc1Cc1cc(C=O)cc2c(C)cncc12	0.0
Cc1ccccc1C[C@@H](C=O)c1ccnc2ccccc12	4.8
CNc1cc(/C=C/c2cccc(O)c2)cc2ccccc12	8.7

## C9H17NS (±0.2 kcal/mol)

isomer	ΔH relative to the lowest isomer listed (kcal/mol)
N[C@@H]1CC[C@H]2C[C@@H](S)C[C@@H]2C1	0.0
N[C@@H]1CC[C@@H]2C[C@@H](S)C[C@H]2C1	0.7
N[C@@H]1CC[C@@H]2C[C@@H](S)C[C@@H]2C1	0.8
N[C@@H]1CC[C@@H]2C[C@H](S)C[C@@H]2C1	1.1

## C12H21BO5S (±0.8 kcal/mol)

isomer	ΔH relative to the lowest isomer listed (kcal/mol)
CCO[C@@]12CCCC[C@@H]1[C@@H](C(=O)OB(O)O)CCS2	0.0
C[C@@H]1CCC[C@@H](CCC(=O)[C@@H]2C[C@@H](B(O)O)SO2)O1	65.4

## C9H11ClN2S (±0.6 kcal/mol)

isomer	ΔH relative to the lowest isomer listed (kcal/mol)
Cc1ccc(NC(=S)NCCl)cc1	0.0
CCNC(=S)Nc1ccc(Cl)cc1	1.2
CN(C)c1cc2c(c(Cl)n1)SCC2	8.1

## C8H12S (±0.19 kcal/mol)

isomer	ΔH relative to the lowest isomer listed (kcal/mol)
S[C@@H]1C[C@@H]1/C=C\C1CC1	0.0
S[C@@H]1C[C@H]1/C=C\C1CC1	0.0
S[C@@H]1C[C@H]1/C=C/C1CC1	0.5
S[C@@H]1C[C@@H]1/C=C/C1CC1	1.2